# Reaction energies (calculated, isolated molecules, 298.15 K, from a machine-learned potential, ±2 kJ/mol)

reaction: type; heat of reaction (kJ/mol); ΔG (kJ/mol)
N#CBCC#CCCl + hydrogen chloride (Cl) -> CC#CCBC#N + chlorine (ClCl): reverse of the chlorination of a saturated carbon; 100.0; 96.2
propyne (C#CC) + CCBC#N -> CC#CCBC#N + methane (C): reverse of the exchange of groups with methane; -24.7; -23.9
CC=CCBC#N -> CC#CCBC#N + hydrogen ([H][H]): reverse of the hydrogenation of the C#C bond to C=C; 171.8; 124.3
CC#CCBC(N)=O -> CC#CCBC#N + water (O): reverse of the addition of water to the C≡N bond; 36.4; -12.0
FC(F)BCC#CCCl + hydrogen chloride (Cl) -> CC#CCBC(F)F + chlorine (ClCl): reverse of the chlorination of a saturated carbon; 102.3; 97.5
propyne (C#CC) + CCBC(F)F -> CC#CCBC(F)F + methane (C): reverse of the exchange of groups with methane; -27.3; -25.6
CC=CCBC(F)F -> CC#CCBC(F)F + hydrogen ([H][H]): reverse of the hydrogenation of the C#C bond to C=C; 174.7; 127.4
C#CCBC(F)F + ethane (CC) -> CC#CCBC(F)F + methane (C): reverse of the exchange of groups with methane; -27.9; -28.7
CC=CCBCC#N -> CC#CCBCC#N + hydrogen ([H][H]): reverse of the hydrogenation of the C#C bond to C=C; 160.6; 120.8
N#CCBCC#CCCl + hydrogen chloride (Cl) -> CC#CCBCC#N + chlorine (ClCl): reverse of the chlorination of a saturated carbon; 96.3; 94.6
CC#CCBC(Cl)C#N + hydrogen chloride (Cl) -> CC#CCBCC#N + chlorine (ClCl): reverse of the chlorination of a saturated carbon; 92.1; 91.9
C#CCBCC#N + ethane (CC) -> CC#CCBCC#N + methane (C): reverse of the exchange of groups with methane; -36.6; -33.3
CC#CCBCC(N)=O -> CC#CCBCC#N + water (O): reverse of the addition of water to the C≡N bond; 67.5; 23.3